# Bond lengths and angles (calculated, gas phase, atoms numbered as in the SMILES, hydrogens last)

## OB(O)[C@@]1(Cl)CCCNCC1

bond: length (Å)
- O1-B2: 1.361
- B2-O3: 1.355
- B2-C4: 1.596
- C4-Cl5: 1.834
- C4-C6: 1.538
- C6-C7: 1.529
- C7-C8: 1.526
- C8-N9: 1.457
- N9-C10: 1.460
- C10-C11: 1.525
- C11-C4: 1.529

angle: value (degrees)
- O1-B2-O3: 119.4
- O1-B2-C4: 116.1
- O3-B2-C4: 124.5
- B2-C4-Cl5: 107.3
- B2-C4-C6: 108.8
- B2-C4-C11: 110.2
- Cl5-C4-C6: 108.0
- Cl5-C4-C11: 107.6
- C6-C4-C11: 114.7
- C4-C6-C7: 115.9
- C6-C7-C8: 115.2
- C7-C8-N9: 112.5
- C8-N9-C10: 115.8
- N9-C10-C11: 110.4

## C#Cc1cocc1C(=O)OC

bond: length (Å)
- C1#C2: 1.206
- C2-C3: 1.420
- C3:C4: 1.360
- C4:O5: 1.358
- O5:C6: 1.349
- C6:C7: 1.358
- C7-C8: 1.470
- C8=O9: 1.207
- C8-O10: 1.336
- O10-C11: 1.432
- C7:C3: 1.445

angle: value (degrees)
- C1-C2-C3: 178.7
- C2-C3-C4: 125.3
- C2-C3-C7: 129.4
- C4-C3-C7: 105.2
- C3-C4-O5: 111.0
- C4-O5-C6: 107.0
- O5-C6-C7: 110.9
- C6-C7-C8: 122.8
- C6-C7-C3: 105.9
- C8-C7-C3: 131.3
- C7-C8-O9: 123.8
- C7-C8-O10: 112.1
- O9-C8-O10: 124.1
- C8-O10-C11: 114.3

## CO[C@@H]1SCC[C@@H]2CCC[C@](Cl)([Si](C)(C)C)[C@@H]21

bond: length (Å)
- C1-O2: 1.416
- O2-C3: 1.406
- C3-S4: 1.820
- S4-C5: 1.806
- C5-C6: 1.518
- C6-C7: 1.529
- C7-C8: 1.529
- C8-C9: 1.524
- C9-C10: 1.525
- C10-C11: 1.530
- C11-Cl12: 1.846
- C11-Si13: 1.917
- Si13-C14: 1.867
- Si13-C15: 1.874
- Si13-C16: 1.866
- C11-C17: 1.550
- C17-C3: 1.536
- C17-C7: 1.543

angle: value (degrees)
- C1-O2-C3: 114.2
- O2-C3-S4: 113.4
- O2-C3-C17: 110.1
- S4-C3-C17: 111.5
- C3-S4-C5: 97.7
- S4-C5-C6: 110.8
- C5-C6-C7: 114.0
- C6-C7-C8: 112.7
- C6-C7-C17: 113.1
- C8-C7-C17: 112.6
- C7-C8-C9: 110.5
- C8-C9-C10: 111.5
- C9-C10-C11: 113.7
- C10-C11-Cl12: 107.1

## COC[C@@](C)(C[N+](=O)[O-])c1nnns1

bond: length (Å)
- C1-O2: 1.415
- O2-C3: 1.407
- C3-C4: 1.525
- C4-C5: 1.527
- C4-C6: 1.541
- C6-N7: 1.492
- N7=O8: 1.220
- N7-O9: 1.224
- C4-C10: 1.511
- C10:N11: 1.309
- N11:N12: 1.359
- N12:N13: 1.278
- N13:S14: 1.672
- S14:C10: 1.704

angle: value (degrees)
- C1-O2-C3: 112.0
- O2-C3-C4: 108.5
- C3-C4-C5: 109.4
- C3-C4-C6: 111.4
- C3-C4-C10: 109.8
- C5-C4-C6: 111.1
- C5-C4-C10: 110.1
- C6-C4-C10: 105.1
- C4-C6-N7: 110.8
- C6-N7-O8: 117.6
- C6-N7-O9: 117.2
- O8-N7-O9: 125.2
- C4-C10-N11: 122.1
- C4-C10-S14: 126.8

## C[C@@H]1CC[C@@H]([C@@H](C)c2cnncn2)C1

bond: length (Å)
- C1-C2: 1.519
- C2-C3: 1.535
- C3-C4: 1.523
- C4-C5: 1.530
- C5-C6: 1.529
- C6-C7: 1.528
- C6-C8: 1.502
- C8:C9: 1.400
- C9:N10: 1.325
- N10:N11: 1.334
- N11:C12: 1.328
- C12:N13: 1.337
- C5-C14: 1.540
- C14-C2: 1.550
- N13:C8: 1.327

angle: value (degrees)
- C1-C2-C3: 113.5
- C1-C2-C14: 113.5
- C3-C2-C14: 104.7
- C2-C3-C4: 104.0
- C3-C4-C5: 102.4
- C4-C5-C6: 114.8
- C4-C5-C14: 103.7
- C6-C5-C14: 113.8
- C5-C6-C7: 111.8
- C5-C6-C8: 110.1
- C7-C6-C8: 109.8
- C6-C8-C9: 122.6
- C6-C8-N13: 118.4
- C9-C8-N13: 119.0

## C[C@@H]1CC[C@H]([C@@H](C)c2cnncn2)C1

bond: length (Å)
- C1-C2: 1.517
- C2-C3: 1.536
- C3-C4: 1.546
- C4-C5: 1.542
- C5-C6: 1.530
- C6-C7: 1.528
- C6-C8: 1.503
- C8:C9: 1.400
- C9:N10: 1.325
- N10:N11: 1.334
- N11:C12: 1.328
- C12:N13: 1.337
- C5-C14: 1.528
- C14-C2: 1.525
- N13:C8: 1.327

angle: value (degrees)
- C1-C2-C3: 113.9
- C1-C2-C14: 114.7
- C3-C2-C14: 102.7
- C2-C3-C4: 106.1
- C3-C4-C5: 105.9
- C4-C5-C6: 113.7
- C4-C5-C14: 103.6
- C6-C5-C14: 114.5
- C5-C6-C7: 112.0
- C5-C6-C8: 109.8
- C7-C6-C8: 110.0
- C6-C8-C9: 122.6
- C6-C8-N13: 118.4
- C9-C8-N13: 119.0